**Enthalpies of isomers, calculated (isolated molecules, 298.15 K)**

C4H10BNO2 (±0.8 kJ/mol)

isomer	relative enthalpy (kJ/mol)
CC/C(=N\C)B(O)O	0.0
CC/C(=N/C)B(O)O	21.4

C17H24O3S (±1.3 kJ/mol)

isomer	relative enthalpy (kJ/mol)
CC[C@H](c1cccc(CCO)c1C(=O)OC)[C@@H]1CC[C@H]1S	0.0
CC[C@H](c1cccc(CCO)c1C(=O)OC)[C@H]1CC[C@@H]1S	4.3
CC[C@H](c1cccc(CCO)c1C(=O)OC)[C@H]1CC[C@H]1S	4.7
CC[C@H](c1cccc(CCO)c1C(=O)OC)[C@@H]1CC[C@@H]1S	7.5

C6H6N2O (±1.7 kJ/mol)

isomer	relative enthalpy (kJ/mol)
CC(=O)c1ncccn1	0.0
C=C[C@H](CC#N)N=C=O	52.4

C9H15BrO3 (±1 kJ/mol)

isomer	relative enthalpy (kJ/mol)
CO[C@H]1C[C@H](C(C)=O)OC[C@]1(C)Br	0.0
CO[C@H]1C[C@@H](C(C)=O)OC[C@]1(C)Br	1.2
CO[C@H]1C[C@@H](C(C)=O)OC[C@@]1(C)Br	4.0
CO[C@H]1C[C@H](C(C)=O)OC[C@@]1(C)Br	4.1

C14H17NO (±3 kJ/mol)

isomer	relative enthalpy (kJ/mol)
O=C1C[C@H](C2CC2)CN1Cc1ccccc1	0.0
O=C1C[C@H](Cc2ccccc2)CN1C1CC1	5.6

C5H8O3 (±0.8 kJ/mol)

isomer	relative enthalpy (kJ/mol)
O=C(/C=C/CO)CO	0.0
O=C(/C=C\CO)CO	4.7

C8H11NO3 (±0.9 kJ/mol)

isomer	relative enthalpy (kJ/mol)
C=C/C=N/OC(=O)CCC(C)=O	0.0
C=C/C=N\OC(=O)CCC(C)=O	2.5

C3H4NO4P (±0.8 kJ/mol)

isomer	relative enthalpy (kJ/mol)
N#C/C=C/OP(=O)(O)O	0.0
N#C/C=C\OP(=O)(O)O	0.2